Reaction energies (calculated, gas phase, 298.15 K, machine-learned potential, ±0.6 kcal/mol)

reaction	ΔH (kcal/mol)	ΔG (kcal/mol)
CC(=O)NPCC(=O)O + ClCl ⇌ CC(=O)NPC(Cl)C(=O)O + Cl	-24.6	-24.3
CC(=O)NPCC(=O)O ⇌ CPNC(C)=O + O=C=O	-7.5	-19.3
CC(=O)NPCC(=O)O + ClCl ⇌ O=C(O)CPNC(=O)CCl + Cl	-26.8	-26.2
CC(=O)NPCC(=O)O + O ⇌ CC(=O)O + NPCC(=O)O	1.0	-1.1